Bond lengths and angles (computed, gas phase, atoms numbered as in the SMILES, hydrogens last)

CC(=O)N[C@@H]1C[C@H](F)CCC[C@@H]1S(N)(=O)=O

bond: length (Å)
C1-C2: 1.503
C2=O3: 1.225
C2-N4: 1.355
N4-C5: 1.448
C5-C6: 1.529
C6-C7: 1.517
C7-F8: 1.407
C7-C9: 1.519
C9-C10: 1.531
C10-C11: 1.530
C11-C12: 1.531
C12-S13: 1.793
S13-N14: 1.633
S13=O15: 1.432
S13=O16: 1.431
C12-C5: 1.542
C1-H17: 1.088
C1-H18: 1.089
C1-H19: 1.086
N4-H20: 1.004
C5-H21: 1.089
C6-H22: 1.092
C6-H23: 1.091
C7-H24: 1.091
C9-H25: 1.092
C9-H26: 1.090
C10-H27: 1.091
C10-H28: 1.090
C11-H29: 1.088
C11-H30: 1.090
C12-H31: 1.093
N14-H32: 1.019
N14-H33: 1.010

angle: value (degrees)
C1-C2-O3: 121.7
C1-C2-N4: 115.6
O3-C2-N4: 122.7
C2-N4-C5: 122.2
N4-C5-C6: 110.6
N4-C5-C12: 113.0
C6-C5-C12: 113.1
C5-C6-C7: 118.1
C6-C7-F8: 109.3
C6-C7-C9: 115.2
F8-C7-C9: 109.4
C7-C9-C10: 116.5
C9-C10-C11: 117.5
C10-C11-C12: 115.0

Oc1cccc(NCCc2ccccc2)c1

bond: length (Å)
O1-C2: 1.366
C2:C3: 1.388
C3:C4: 1.393
C4:C5: 1.383
C5:C6: 1.403
C6-N7: 1.390
N7-C8: 1.449
C8-C9: 1.537
C9-C10: 1.502
C10:C11: 1.396
C11:C12: 1.390
C12:C13: 1.391
C13:C14: 1.390
C14:C15: 1.391
C6:C16: 1.395
C16:C2: 1.390
C15:C10: 1.395
O1-H17: 0.959
C3-H18: 1.082
C4-H19: 1.081
C5-H20: 1.082
N7-H21: 1.008
C8-H22: 1.090
C8-H23: 1.090
C9-H24: 1.090
C9-H25: 1.092
C11-H26: 1.083
C12-H27: 1.081
C13-H28: 1.081
C14-H29: 1.081
C15-H30: 1.083
C16-H31: 1.080

angle: value (degrees)
O1-C2-C3: 122.2
O1-C2-C16: 116.3
C3-C2-C16: 121.4
C2-C3-C4: 118.3
C3-C4-C5: 121.2
C4-C5-C6: 120.2
C5-C6-N7: 119.1
C5-C6-C16: 119.0
N7-C6-C16: 121.9
C6-N7-C8: 120.7
N7-C8-C9: 114.4
C8-C9-C10: 111.4
C9-C10-C11: 120.8
C9-C10-C15: 120.6

COC(=O)c1cc2cccc(C(C)(C)C)c2[nH]1

bond: length (Å)
C1-O2: 1.432
O2-C3: 1.337
C3=O4: 1.211
C3-C5: 1.461
C5:C6: 1.370
C6:C7: 1.426
C7:C8: 1.404
C8:C9: 1.375
C9:C10: 1.411
C10:C11: 1.386
C11-C12: 1.524
C12-C13: 1.535
C12-C14: 1.535
C12-C15: 1.528
C11:C16: 1.413
C16:N17: 1.371
N17:C5: 1.373
C16:C7: 1.418
C1-H18: 1.083
C1-H19: 1.087
C1-H20: 1.087
C6-H21: 1.075
C8-H22: 1.081
C9-H23: 1.081
C10-H24: 1.079
C13-H25: 1.089
C13-H26: 1.091
C13-H27: 1.090
C14-H28: 1.091
C14-H29: 1.089
C14-H30: 1.090
C15-H31: 1.090
C15-H32: 1.090
C15-H33: 1.090
N17-H34: 1.003

angle: value (degrees)
C1-O2-C3: 114.2
O2-C3-O4: 124.2
O2-C3-C5: 112.6
O4-C3-C5: 123.2
C3-C5-C6: 132.4
C3-C5-N17: 117.9
C6-C5-N17: 109.7
C5-C6-C7: 106.5
C6-C7-C8: 132.6
C6-C7-C16: 107.5
C8-C7-C16: 119.8
C7-C8-C9: 118.0
C8-C9-C10: 121.2
C9-C10-C11: 123.2

CS(=O)(=O)c1coc([N+](=O)[O-])n1

bond: length (Å)
C1-S2: 1.759
S2=O3: 1.431
S2=O4: 1.426
S2-C5: 1.757
C5:C6: 1.355
C6:O7: 1.361
O7:C8: 1.339
C8-N9: 1.454
N9=O10: 1.219
N9-O11: 1.215
C8:N12: 1.283
N12:C5: 1.385
C1-H13: 1.087
C1-H14: 1.086
C1-H15: 1.088
C6-H16: 1.073

angle: value (degrees)
C1-S2-O3: 109.7
C1-S2-O4: 108.5
C1-S2-C5: 102.4
O3-S2-O4: 121.1
O3-S2-C5: 105.1
O4-S2-C5: 108.4
S2-C5-C6: 126.5
S2-C5-N12: 123.6
C6-C5-N12: 109.9
C5-C6-O7: 107.5
C6-O7-C8: 103.4
O7-C8-N9: 116.6
O7-C8-N12: 117.0
N9-C8-N12: 126.4

C1C[C@@H]2[C@@H]3CCN[C@@H]3CN[C@H]2CCN1

bond: length (Å)
C1-C2: 1.525
C2-C3: 1.545
C3-C4: 1.531
C4-C5: 1.541
C5-C6: 1.542
C6-N7: 1.472
N7-C8: 1.459
C8-C9: 1.527
C9-N10: 1.456
N10-C11: 1.464
C11-C12: 1.525
C12-C13: 1.521
C13-N14: 1.454
N14-C1: 1.461
C11-C3: 1.530
C8-C4: 1.526
C1-H15: 1.100
C1-H16: 1.090
C2-H17: 1.090
C2-H18: 1.093
C3-H19: 1.094
C4-H20: 1.093
C5-H21: 1.088
C5-H22: 1.090
C6-H23: 1.089
C6-H24: 1.094
N7-H25: 1.011
C8-H26: 1.091
C9-H27: 1.091
C9-H28: 1.102
N10-H29: 1.012
C11-H30: 1.103
C12-H31: 1.094
C12-H32: 1.092
C13-H33: 1.102
C13-H34: 1.091
N14-H35: 1.010

angle: value (degrees)
C2-C1-N14: 112.1
C1-C2-C3: 118.1
C2-C3-C4: 111.1
C2-C3-C11: 115.8
C4-C3-C11: 110.9
C3-C4-C5: 116.5
C3-C4-C8: 113.9
C5-C4-C8: 102.9
C4-C5-C6: 105.0
C5-C6-N7: 104.7
C6-N7-C8: 107.2
N7-C8-C9: 114.0
N7-C8-C4: 101.7
C9-C8-C4: 110.9